Calculated bond dissociation enthalpies (isolated molecules, 298.15 K, ±0.5 kcal/mol)

**[SiH3]c1ccc(S)s1**

bond: radicals formed, bond dissociation enthalpy (kcal/mol)
S-H: [SiH3]c1ccc([S])s1 + [H], 75.0
Si-H: [SiH2]c1ccc(S)s1 + [H], 90.2
C-S: [SiH3]c1cc[c]s1 + [SH], 91.5
C-Si: [SiH3] + Sc1cc[c]s1, 105.3
C-H: [SiH3]c1[c]cc(S)s1 + [H], 114.3
C-H: [SiH3]c1c[c]c(S)s1 + [H], 116.2

**CN(C)c1cnn[nH]1**

C-N: [CH3] + C[N]c1cnn[nH]1, 66.9
N-H: CN(C)C1=CN=N[N]1 + [H], 84.8
C-H: [CH2]N(C)c1cnn[nH]1 + [H], 93.1
C-N: C[N]C + [c]1cnn[nH]1, 102.5
C-H: CN(C)c1[c]nn[nH]1 + [H], 119.6

**CP(C)c1nnsn1**

C-P: [CH3] + C[P]c1nnsn1, 72.3
C-P: C[P]C + [c]1nnsn1, 91.5
C-H: [CH2]P(C)c1nnsn1 + [H], 98.7

**CC#CC(C)(O)C#N**

C-C: CC#C[C](O)C#N + [CH3], 70.1
C-O: CC#C[C](C)C#N + [OH], 74.6
C-H: [CH2]C#CC(C)(O)C#N + [H], 92.0
C-C: CC#C[C](C)O + [C]#N, 98.9
C-H: [CH2]C(O)(C#N)C#CC + [H], 105.3
C-C: [C]#CC + C[C](O)C#N, 106.6
O-H: CC#CC(C)([O])C#N + [H], 109.9
C-C: [CH3] + [C]#CC(C)(O)C#N, 127.6

**NCC(CS)CCO**

C-S: [CH2]C(CN)CCO + [SH], 74.9
C-C: NC[CH]CCO + [CH2]S, 81.2
C-C: [CH2]N + OCC[CH]CS, 82.5
S-H: NCC(C[S])CCO + [H], 86.6
C-C: [CH2]C(CN)CS + [CH2]O, 88.4
C-N: [NH2] + [CH2]C(CS)CCO, 88.5
C-C: NC[CH]CS + [CH2]CO, 89.5
C-H: NCC(CS)C[CH]O + [H], 93.2
C-H: N[CH]C(CS)CCO + [H], 93.5
C-H: NC[C](CS)CCO + [H], 93.6
C-H: NCC([CH]S)CCO + [H], 94.7
C-O: [CH2]CC(CN)CS + [OH], 95.9
C-H: NCC([CH]CO)CS + [H], 98.7
N-H: [NH]CC(CS)CCO + [H], 101.5
O-H: NCC(CS)CC[O] + [H], 107.4

**NCCC(O)CC(N)=O**

C-C: NCC[CH]O + [CH2]C(N)=O, 84.6
C-C: [CH2]N + [CH2]C(O)CC(N)=O, 86.1
C-N: [NH2] + [CH2]CC(O)CC(N)=O, 88.1
C-C: [CH2]CN + NC(=O)C[CH]O, 89.0
C-C: [CH2]C(O)CCN + N[C]=O, 91.0
C-H: NCC[C](O)CC(N)=O + [H], 92.3
C-H: N[CH]CC(O)CC(N)=O + [H], 93.4
C-H: NCCC(O)[CH]C(N)=O + [H], 97.2
C-O: NCC[CH]CC(N)=O + [OH], 98.3
N-H: [NH]CCC(O)CC(N)=O + [H], 100.6
C-N: NCCC(O)C[C]=O + [NH2], 100.8
C-H: NC[CH]C(O)CC(N)=O + [H], 101.0
O-H: NCCC([O])CC(N)=O + [H], 110.9
N-H: [NH]C(=O)CC(O)CCN + [H], 114.5

**CS(=O)C1CCN1**

C-S: C[S]=O + [CH]1CCN1, 52.8
C-S: [CH3] + O=[S]C1CCN1, 55.4
C-H: CS(=O)[C]1CCN1 + [H], 92.9
N-H: CS(=O)C1CC[N]1 + [H], 94.1
C-H: CS(=O)C1C[CH]N1 + [H], 96.5
C-H: CS(=O)C1[CH]CN1 + [H], 100.2
C-H: [CH2]S(=O)C1CCN1 + [H], 100.4

**Cn1cnc2c1CCO2**

C-N: [CH3] + C1=NC2=C(CCO2)[N]1, 64.6
C-H: Cn1cnc2c1[CH]CO2 + [H], 81.6
C-H: [CH2]n1cnc2c1CCO2 + [H], 93.8
C-H: Cn1cnc2c1C[CH]O2 + [H], 94.5
C-H: Cn1[c]nc2c1CCO2 + [H], 117.0